Calculated conformers (gas phase, atoms numbered as in the SMILES, hydrogens last, ±0.4 kJ/mol):

**OC(O)(CBr)c1ccncc1**

conformer  shape                                                                       relative energy (kJ/mol)
1          H12-O1-C2-O3 -53°; O1-C2-O3-H13 -67°; O1-C2-C4-Br5 67°; O1-C2-C6-C7 -147°   0.0
2          H12-O1-C2-O3 -73°; O1-C2-O3-H13 72°; O1-C2-C4-Br5 -63°; O1-C2-C6-C7 -30°    3.0
3          H12-O1-C2-O3 -64°; O1-C2-O3-H13 -61°; O1-C2-C4-Br5 176°; O1-C2-C6-C7 -141°  9.2
4          H12-O1-C2-O3 -77°; O1-C2-O3-H13 77°; O1-C2-C4-Br5 -63°; O1-C2-C6-C7 22°     18.5

**OC(O)(CC(F)(F)F)C1CCC1**

conformer  shape                                                                                         relative energy (kJ/mol)
1          H13-O1-C2-O3 -60°; O1-C2-O3-H14 -61°; O1-C2-C4-C5 54°; C2-C4-C5-F6 48°; O1-C2-C9-C10 -173°    0.0
2          H13-O1-C2-O3 -71°; O1-C2-O3-H14 -47°; O1-C2-C4-C5 -70°; C2-C4-C5-F6 173°; O1-C2-C9-C10 -173°  3.7
3          H13-O1-C2-O3 -62°; O1-C2-O3-H14 -60°; O1-C2-C4-C5 53°; C2-C4-C5-F6 166°; O1-C2-C9-C10 -69°    3.7
4          H13-O1-C2-O3 68°; O1-C2-O3-H14 59°; O1-C2-C4-C5 -166°; C2-C4-C5-F6 -175°; O1-C2-C9-C10 56°    5.9
5          H13-O1-C2-O3 58°; O1-C2-O3-H14 62°; O1-C2-C4-C5 -50°; C2-C4-C5-F6 75°; O1-C2-C9-C10 -168°     6.8

**OC(O)(CC(F)F)Oc1ccccc1**

conformer  shape                                                                                      relative energy (kJ/mol)
1          H15-O1-C2-O3 171°; O1-C2-O3-H16 33°; O1-C2-C4-C5 -73°; C2-C4-C5-F6 175°; O1-C2-O8-C9 -63°  0.0
2          H15-O1-C2-O3 180°; O1-C2-O3-H16 41°; O1-C2-C4-C5 -72°; C2-C4-C5-F6 174°; O1-C2-O8-C9 176°  3.6
3          H15-O1-C2-O3 58°; O1-C2-O3-H16 75°; O1-C2-C4-C5 -52°; C2-C4-C5-F6 -61°; O1-C2-O8-C9 -173°  4.4
4          H15-O1-C2-O3 -70°; O1-C2-O3-H16 -51°; O1-C2-C4-C5 -71°; C2-C4-C5-F6 177°; O1-C2-O8-C9 76°  4.4
5          H15-O1-C2-O3 50°; O1-C2-O3-H16 -165°; O1-C2-C4-C5 51°; C2-C4-C5-F6 -170°; O1-C2-O8-C9 37°  11.3

**OC(O)(CC1CC1)C1CC1**

conformer  shape                                                                                       relative energy (kJ/mol)
1          H11-O1-C2-O3 -70°; O1-C2-O3-H12 -63°; O1-C2-C4-C5 -58°; C2-C4-C5-C6 87°; O1-C2-C8-C9 -36°   0.0
2          H11-O1-C2-O3 -70°; O1-C2-O3-H12 -56°; O1-C2-C4-C5 -63°; C2-C4-C5-C6 -90°; O1-C2-C8-C9 -84°  3.5
3          H11-O1-C2-O3 45°; O1-C2-O3-H12 73°; O1-C2-C4-C5 -63°; C2-C4-C5-C6 -157°; O1-C2-C8-C9 -40°   4.3
4          H11-O1-C2-O3 -53°; O1-C2-O3-H12 -68°; O1-C2-C4-C5 64°; C2-C4-C5-C6 -155°; O1-C2-C8-C9 -30°  7.3
5          H11-O1-C2-O3 -67°; O1-C2-O3-H12 -58°; O1-C2-C4-C5 -68°; C2-C4-C5-C6 152°; O1-C2-C8-C9 -87°  7.5

**OC(O)(CC1CC1)OC(F)(F)F**

conformer  shape                                                                                        relative energy (kJ/mol)
1          H13-O1-C2-O3 168°; O1-C2-O3-H14 44°; O1-C2-C4-C5 -55°; C2-C4-C5-C6 154°; O1-C2-O8-C9 -40°    0.0
2          H13-O1-C2-O3 -43°; O1-C2-O3-H14 -172°; O1-C2-C4-C5 -179°; C2-C4-C5-C6 -84°; O1-C2-O8-C9 34°  5.1
3          H13-O1-C2-O3 -47°; O1-C2-O3-H14 -74°; O1-C2-C4-C5 64°; C2-C4-C5-C6 156°; O1-C2-O8-C9 -77°    5.7
4          H13-O1-C2-O3 48°; O1-C2-O3-H14 81°; O1-C2-C4-C5 -65°; C2-C4-C5-C6 -157°; O1-C2-O8-C9 -164°   10.0

**OC(O)(CC1CC1)c1ccc(C(F)(F)F)cc1**

conformer  shape                                                                                       relative energy (kJ/mol)
1          H18-O1-C2-O3 -72°; O1-C2-O3-H19 -55°; O1-C2-C4-C5 -57°; C2-C4-C5-C6 158°; O1-C2-C8-C9 159°  0.0
2          H18-O1-C2-O3 -58°; O1-C2-O3-H19 -62°; O1-C2-C4-C5 60°; C2-C4-C5-C6 159°; O1-C2-C8-C9 -21°   2.8
3          H18-O1-C2-O3 58°; O1-C2-O3-H19 62°; O1-C2-C4-C5 66°; C2-C4-C5-C6 -81°; O1-C2-C8-C9 151°     6.3
4          H18-O1-C2-O3 -62°; O1-C2-O3-H19 -59°; O1-C2-C4-C5 173°; C2-C4-C5-C6 150°; O1-C2-C8-C9 -31°  6.3
5          H18-O1-C2-O3 59°; O1-C2-O3-H19 59°; O1-C2-C4-C5 53°; C2-C4-C5-C6 81°; O1-C2-C8-C9 23°       7.3